# Conformers of C=C/C=C(/COC)C(=O)c1ccc(Cl)cc1, computed (gas phase, atoms numbered as in the SMILES, hydrogens last, from a machine-learned potential, ±0.1 kcal/mol)

conformer: shape, energy above the lowest (kcal/mol)
1: C1-C2-C3-C4 180°; C3-C4-C5-O6 120°; C4-C5-O6-C7 171°; C3-C4-C8-O9 120°; C4-C8-C10-C11 -18°, 0.00
2: C1-C2-C3-C4 178°; C3-C4-C5-O6 4°; C4-C5-O6-C7 -179°; C3-C4-C8-O9 129°; C4-C8-C10-C11 168°, 0.45
3: C1-C2-C3-C4 179°; C3-C4-C5-O6 -11°; C4-C5-O6-C7 -81°; C3-C4-C8-O9 126°; C4-C8-C10-C11 168°, 0.65
4: C1-C2-C3-C4 179°; C3-C4-C5-O6 -129°; C4-C5-O6-C7 65°; C3-C4-C8-O9 57°; C4-C8-C10-C11 -158°, 0.75